# Computed enthalpies of isomers of C13H15N3O2S2 (gas phase, 298.15 K, ±0.013 eV)

isomer: ΔH relative to the lowest isomer listed (eV)
- C#C[C@@H]1C[C@@H]2C[C@H]([C@@H](CC(=O)O)c3nnsn3)S[C@@H]2C1: 0.000
- C#C[C@@H]1C[C@@H]2C[C@H]([C@H](CC(=O)O)c3nnsn3)S[C@H]2C1: 0.228
- C#C[C@@H]1C[C@@H]2C[C@H]([C@@H](CC(=O)O)c3nnsn3)S[C@H]2C1: 0.255
- C#C[C@@H]1C[C@@H]2C[C@H]([C@H](CC(=O)O)c3nnsn3)S[C@@H]2C1: 0.039